## Bonds broken and formed (calculated, gas phase, 298.15 K, bond dissociation enthalpies in kcal/mol, from a machine-learned potential, ±0.5 kcal/mol)

C#CC1=CCCC1 + hydrogen sulfide (S) -> SC1=CCCC1 + acetylene (C#C)
Broken: C-C in C#CC1=CCCC1 142.7, S-H in hydrogen sulfide (S) 90.9
Formed: C-S in SC1=CCCC1 91.0, C-H in acetylene (C#C) 133.2
ΔH = 233.6 - 224.2 = 9.4 kcal/mol

CCc1cc(C(F)(F)F)no1 + hydrogen chloride (Cl) -> CCc1onc(C(F)(F)F)c1Cl + hydrogen ([H][H])
Broken: C-H in CCc1cc(C(F)(F)F)no1 122.5, Cl-H in hydrogen chloride (Cl) 103.0
Formed: C-Cl in CCc1onc(C(F)(F)F)c1Cl 101.0, H-H in hydrogen ([H][H]) 104.1
ΔH = 225.5 - 205.1 = 20.4 kcal/mol